**Enthalpies of isomers of C5H5BrN2O, calculated (gas phase, 298.15 K, ±1.7 kJ/mol)**

isomer: relative enthalpy (kJ/mol)
OCc1ccc(Br)nn1: 126
N#CC[C@H]1NC(=O)[C@H]1Br: 57
OCc1cnc(Br)cn1: 52
OCc1ncc(Br)cn1: 34
CC(=O)c1c[nH]c(Br)n1: 0